## Tautomers (calculated, gas phase, 298.15 K, ±0.016 to 0.04 eV)

tautomer A	tautomer B	ΔH (A to B) (eV)	ΔG (A to B) (eV)	B at equilibrium (%)
C#CCC=COC(C=C)CC(C)=O	C#CCC=COC(C=C)C=C(C)O	0.412	0.444	<1
C#CCC=COC(C=C)CC(C)=O	C#CCC=COC(C=C)CC(=C)O	0.454	0.483	<1
CC(=O)NCOC(=O)C(O)C#N	CC(O)=NCOC(=O)C(O)C#N	0.659	0.650	<1
CC(=O)NCOC(=O)C(O)C#N	C=C(O)NCOC(O)=C(O)C#N	1.823	1.867	<1
CC(=O)NCOC(=O)C(O)C#N	CC(=O)NCOC(O)C(=O)C#N	0.668	0.733	<1
CC(=O)NCOC(=O)C(O)C#N	C=C(O)NCOC(=O)C(O)C#N	0.994	1.034	<1
NC(=O)c1cccc(C(=O)NCCO)c1	N=C(O)c1cccc(C(=O)NCCO)c1	0.543	0.533	<1
NC(=O)c1cccc(C(=O)NCCO)c1	NC(=O)c1cccc(C(O)=NCCO)c1	0.529	0.536	<1
NC(=O)c1cccc(C(=O)NCCO)c1	N=C(O)c1cccc(C(O)=NCCO)c1	1.039	1.062	<1
CS(=O)(=O)CC=NC[N+](=O)[O-]	CS(=O)(=O)CC=NC=[N+]([O-])O	0.376	0.392	<1
N#CCc1cnn[nH]1	N#CCc1cn[nH]n1	-0.226	-0.225	>99
N#CCc1cnn[nH]1	N#CCc1c[nH]nn1	-0.122	-0.121	>99
COc1ccc(CCC=O)cc1	COc1ccc(CC=CO)cc1	0.353	0.361	<1
CN(C)c1cccc(S(=O)(=O)NCC(N)=O)c1	CN(C)c1cccc(S(=O)(=O)NC=C(N)O)c1	1.012	0.993	<1
CN(C)c1cccc(S(=O)(=O)NCC(N)=O)c1	CN(C)c1cccc(S(=O)(=O)NCC(=N)O)c1	0.572	0.554	<1
O=S(=O)(Nc1ccnnc1)c1ccc2ccccc2n1	O=S(=O)(N=c1cc[nH]nc1)c1ccc2ccccc2n1	0.136	0.137	<1